# Proton affinities of COC(=O)c1cccc(NCF)c1, computed (isolated molecules, 298.15 K, ±0.6 kcal/mol)

ion formed: atom; proton affinity (kcal/mol)
- COC(=O)c1cccc([NH2+]CF)c1: N; 205.4
- COC(=[OH+])c1cccc(NCF)c1: O; 205.1